**Reaction thermochemistry (computed, gas phase, 298.15 K, ±0.03 eV)**

reaction: heat of reaction (eV) | Gibbs energy of reaction (eV)
oxiranylcyclopentane, C1CCC(C2CO2)C1 + chlorine, ClCl -> ClC1(C2CO2)CCCC1 + hydrogen chloride, Cl: -1.453 | -1.425
oxiranylcyclopentane, C1CCC(C2CO2)C1 + water, O -> OCC(O)C1CCCC1: -0.965 | -0.527
OB(O)c1ncco1 + nitric acid, O[N+](=O)[O-] -> O=[N+]([O-])c1coc(B(O)O)n1 + water, O: -1.338 | -1.277
OB(O)c1ncco1 + nitric acid, O[N+](=O)[O-] -> O=[N+]([O-])c1cnc(B(O)O)o1 + water, O: -0.989 | -0.933
C1CCC2CCC2NC1 + chlorine, ClCl -> ClC1CCNC2CCC2C1 + hydrogen chloride, Cl: -1.387 | -1.362
C1CCC2CCC2NC1 + hydrogen, [H][H] -> CCC1CCCCNC1: -1.274 | -0.945
COC1CCC(S)CC1 + chlorine, ClCl -> SC1CCC(OCCl)CC1 + hydrogen chloride, Cl: -1.401 | -1.357
COC1CCC(S)CC1 + chlorine, ClCl -> COC1(Cl)CCC(S)CC1 + hydrogen chloride, Cl: -1.555 | -1.495
C=CC(C=O)C1CC1 + chlorine, ClCl -> C=CC(C=O)C1(Cl)CC1 + hydrogen chloride, Cl: -1.254 | -1.223
C=CC(C=O)C1CC1 + hydrogen, [H][H] -> CCC(C=O)C1CC1: -1.348 | -0.972
O=C(O)CNBr + methylamine, CN -> CNC(=O)CNBr + water, O: -0.353 | -0.325
O=C(O)CNBr -> CNBr + carbon dioxide, O=C=O: -0.286 | -0.740
COc1ncnc(F)n1 + chlorine, ClCl -> COc1nc(F)nc(Cl)n1 + hydrogen chloride, Cl: -1.270 | -1.246
COc1ncnc(F)n1 + nitric acid, O[N+](=O)[O-] -> COc1nc(F)nc([N+](=O)[O-])n1 + water, O: -0.929 | -0.875